Calculated heats of reaction (gas phase, 298.15 K, machine-learned potential, ±4 kJ/mol):

| reaction | type | heat of reaction (kJ/mol) | ΔG (kJ/mol) |
| --- | --- | --- | --- |
| CC(C)c1c[nH]c2cc(C#N)ccc12 + ClCl (chlorine) -> CC(C)(Cl)c1c[nH]c2cc(C#N)ccc12 + Cl (hydrogen chloride) | chlorination of a saturated carbon | -135.9 | -130.6 |
| N#Cc1ccc(C=COCC2CO2)cc1 + ClCl (chlorine) -> N#Cc1ccc(C=COCC2CO2)cc1Cl + Cl (hydrogen chloride) | chlorination of the aromatic ring | -113.2 | -110.6 |
| CC(=O)c1ccnc(S)n1 + NO (hydroxylamine) -> CC(=NO)c1ccnc(S)n1 + O (water) | oxime formation | -51.9 | -45.5 |
| CNC(=O)c1cnccc1COCN1CCCCCOC1 + O (water) -> CN (methylamine) + O=C(O)c1cnccc1COCN1CCCCCOC1 | hydrolysis of the C(=O)-N bond | 26.1 | 22.3 |
| CC(C)(C)c1ccc2c(O)c[nH]c2c1 + ClCl (chlorine) -> CC(C)(C)c1cc(Cl)c2c(O)c[nH]c2c1 + Cl (hydrogen chloride) | chlorination of the aromatic ring | -133.0 | -126.2 |
| O=C=Cc1cccs1 + C (methane) -> C=C=O (ketene) + Cc1cccs1 (2-methylthiophene) | exchange of groups with methane | 7.9 | 1.5 |
| COC(=O)OCOc1ccccc1 + O[N+](=O)[O-] (nitric acid) -> COC(=O)OCOc1ccc([N+](=O)[O-])cc1 + O (water) | nitration of the aromatic ring with nitric acid | -130.0 | -123.3 |
| O=C(O)c1ccccc1F + CO (methanol) -> COC(=O)c1ccccc1F + O (water) | esterification with methanol | -21.2 | -15.9 |